**Calculated tautomeric equilibria (gas phase, 298.15 K, ±1 to 4 kJ/mol)**

tautomer A,tautomer B,ΔH (A to B) (kJ/mol),ΔG (A to B) (kJ/mol)
NCCN=C(O)c1cccc(Br)c1,NCCNC(=O)c1cccc(Br)c1,-42,-46
CC=C1C=C(OC)NC=N1,CCc1cc(OC)ncn1,-106,-102
CC=C1C=C(OC)N=CN1,CCc1cc(OC)ncn1,-99,-95
CS(=O)C1CCC(=C(N)O)CC1,CS(=O)C1CCC(C(N)=O)CC1,-99,-102
CS(=O)C1CCC(C(=N)O)CC1,CS(=O)C1CCC(C(N)=O)CC1,-49,-52
CSCN=O,CSC=NO,-70,-70
CCOC1=C(CCO)C(C=NO)=NNC1=CCc1cnoc1Cl,CCOc1c(CCc2cnoc2Cl)nnc(C=NO)c1CCO,-72,-67
CCOC1=C(CCO)C(=CNO)NN=C1C=Cc1cnoc1Cl,CCOc1c(CCc2cnoc2Cl)nnc(C=NO)c1CCO,-117,-110
CCOC1=C(CCO)C(CN=O)=NNC1=CCc1cnoc1Cl,CCOc1c(CCc2cnoc2Cl)nnc(C=NO)c1CCO,-143,-135
CCOC1=C(C=Cc2cnoc2Cl)NNC(CN=O)=C1CCO,CCOc1c(CCc2cnoc2Cl)nnc(C=NO)c1CCO,-196,-191
N#CCSC(O)=CF,N#CCSC(=O)CF,-69,-69
CS(=O)(=O)c1coc(C(=N)O)n1,CS(=O)(=O)c1coc(C(N)=O)n1,-54,-55
C=CC(O)OCC=O,C=CC(O)OC=CO,20,21